# Calculated geometry and vibrations of Cc1ccc(N2C[C@H]2[S@](C)=O)cc1, C10H13NOS (gas phase, Å, at the energy minimum)

Vibrational wavenumbers, cm⁻¹: 18, 39, 53, 81, 103, 157, 198, 229, 251, 301, 328, 353, 388, 416, 450, 464, 519, 552, 648, 672, 698, 701, 725, 819, 833, 840, 921, 930, 942, 952, 964, 976, 1001, 1011, 1035, 1066, 1086, 1119, 1128, 1144, 1146, 1192, 1209, 1244, 1279, 1317, 1322, 1336, 1378, 1419, 1441, 1454, 1471, 1491, 1497, 1503, 1553, 1626, 1663, 3038, 3038, 3104, 3120, 3126, 3134, 3144, 3163, 3170, 3174, 3188, 3194, 3229
Zero-point energy: 553.1 kJ/mol
Entropy at 298.15 K (vibrations below 60 cm^-1 counted as 60): 480.0 J/(mol K)
Rotational constants (GHz): 2.113, 0.330, 0.298

26
Cc1ccc(N2C[C@H]2[S@](C)=O)cc1
C -2.42 0.70 0.73
H 3.98 -2.54 -0.59
C -1.13 0.63 1.23
N 1.20 -0.03 0.98
C 3.18 -1.81 -0.55
O 4.17 -0.71 1.63
S 3.86 -0.34 0.23
H 2.35 -2.16 0.07
C 1.86 1.13 1.56
H -4.71 1.09 -0.57
C -2.72 0.28 -0.56
H 2.09 1.12 -0.65
H -3.21 1.10 1.35
C -0.38 -0.31 -0.85
H 2.85 -1.55 -1.55
H -4.14 0.56 -2.15
C 2.30 0.57 0.26
H 0.41 -0.71 -1.47
C -1.68 -0.23 -1.34
C -0.10 0.12 0.44
H -1.89 -0.56 -2.35
H 1.32 2.07 1.53
C -4.13 0.33 -1.09
H -4.63 -0.63 -0.95
H 2.46 0.92 2.43
H -0.91 0.95 2.24